**Calculated geometry and vibrations (gas phase, Å, at the energy minimum)**

CS[C@@H]1C[C@@H](NC(C)=O)[C@@H](N)[C@@](N)(C(=O)NCC[C@@H]2CCCS2)C1, C16H30N4O2S2

Frequencies (harmonic, cm-1): 14, 19, 26, 42, 51, 61, 62, 69, 78, 88, 98, 120, 129, 148, 172, 197, 200, 219, 223, 233, 251, 255, 263, 276, 289, 300, 326, 354, 363, 372, 389, 409, 423, 457, 492, 512, 519, 531, 550, 561, 588, 628, 643, 649, 666, 681, 703, 720, 743, 762, 791, 807, 809, 860, 865, 891, 896, 910, 919, 924, 941, 952, 969, 980, 990, 995, 999, 1006, 1013, 1027, 1039, 1047, 1062, 1074, 1087, 1098, 1106, 1131, 1144, 1161, 1166, 1181, 1185, 1202, 1209, 1219, 1242, 1245, 1263, 1267, 1274, 1289, 1290, 1308, 1314, 1327, 1337, 1343, 1358, 1360, 1363, 1366, 1377, 1386, 1389, 1401, 1402, 1410, 1429, 1476, 1481, 1482, 1484, 1485, 1490, 1491, 1492, 1495, 1507, 1514, 1540, 1555, 1663, 1673, 1721, 1727, 3027, 3035, 3037, 3040, 3043, 3049, 3051, 3057, 3058, 3060, 3063, 3064, 3080, 3086, 3089, 3095, 3104, 3113, 3114, 3128, 3131, 3143, 3144, 3147, 3479, 3504, 3554, 3578, 3594, 3609
Zero-point energy: 1231 kJ/mol
Entropy at 298.15 K (vibrations below 60 cm^-1 counted as 60): 736.9 J/(mol K)
Rotational constants (GHz): 0.319, 0.110, 0.090

54
CS[C@@H]1C[C@@H](NC(C)=O)[C@@H](N)[C@@](N)(C(=O)NCC[C@@H]2CCCS2)C1
H -5.5482 0.3762 1.5293
C 3.3773 0.2571 1.5865
H 3.9591 1.7606 0.1264
O 2.3349 -1.5142 -0.9117
H 4.0564 3.0770 4.6964
H -3.2109 -1.9047 -2.1537
H 0.4031 -1.1994 1.1336
C -5.1068 -0.5809 1.2603
H 0.8056 -1.1913 -3.5399
N 0.2521 1.0859 -2.1724
H 0.8133 1.1685 -3.0137
N -0.3416 -1.4712 0.5051
C 2.6777 1.4387 5.0493
S -1.8094 -0.2838 -4.2296
H -5.9175 -1.2665 1.0256
H -0.7009 1.2421 -2.4790
C 0.3817 -0.2759 -1.6385
C -1.2770 -1.6199 -3.1042
H 1.5319 1.3327 1.7900
N 2.3314 0.7267 -0.6006
C 2.4210 1.1333 2.3895
H -0.5595 0.5443 0.1045
C -2.0475 -0.5527 -0.9674
C -0.6165 -0.3965 -0.4469
S 1.8604 0.2766 3.9100
H -0.0028 -2.2992 0.0301
H 3.0012 -0.7657 1.5466
C 0.1736 -1.3950 -2.6719
H -2.5776 -1.0852 0.9880
C -4.2658 -0.3879 0.0234
C -3.5490 -0.6995 -4.4488
H 1.9423 2.1354 5.4491
H -1.8602 -2.6623 -1.3281
C -2.1673 -1.7670 -1.8778
H -2.3392 0.3309 -1.5359
C 1.7893 -0.4263 -1.0402
H 4.3462 0.2142 2.0896
C 3.7184 2.1625 4.2090
H -1.3176 -2.5395 -3.6907
H -4.1235 -0.4816 -3.5507
O -4.7508 -0.0106 -1.0355
H 4.2857 0.0946 -0.3519
N -2.9433 -0.6385 0.1626
H -3.6567 -1.7459 -4.7298
C 3.0460 2.4455 2.8710
H 2.2645 3.1939 3.0133
H 4.5856 1.5169 4.0641
H 3.7492 2.8360 2.1335
C 3.5699 0.7433 0.1515
H 0.5445 -2.3265 -2.2407
H -4.5378 -0.9636 2.1045
H -3.9094 -0.0784 -5.2654
H 1.8011 1.5629 -0.7874
H 3.1130 0.8740 5.8699

CS[C@@H]1C[C@@H](NC(C)=O)[C@@H](N)[C@](N)(C(=O)NCC[C@H]2CCCS2)C1, C16H30N4O2S2

Frequencies (harmonic, cm-1): 9, 14, 21, 32, 49, 52, 60, 73, 74, 84, 103, 105, 118, 146, 165, 172, 204, 212, 229, 244, 262, 263, 277, 284, 305, 316, 334, 338, 359, 367, 379, 386, 408, 445, 458, 491, 509, 544, 562, 576, 618, 629, 636, 701, 710, 719, 730, 741, 747, 796, 804, 818, 852, 859, 867, 885, 894, 906, 928, 929, 945, 971, 973, 976, 986, 987, 1001, 1015, 1024, 1041, 1046, 1060, 1070, 1074, 1079, 1092, 1102, 1123, 1130, 1142, 1159, 1164, 1182, 1199, 1216, 1239, 1243, 1258, 1269, 1271, 1286, 1289, 1303, 1306, 1314, 1334, 1340, 1352, 1355, 1361, 1361, 1364, 1381, 1383, 1394, 1397, 1400, 1409, 1433, 1476, 1479, 1481, 1482, 1483, 1491, 1492, 1493, 1495, 1497, 1506, 1547, 1597, 1646, 1676, 1712, 1739, 3027, 3032, 3038, 3042, 3047, 3048, 3052, 3055, 3056, 3061, 3063, 3074, 3078, 3092, 3098, 3099, 3110, 3112, 3126, 3127, 3130, 3143, 3145, 3145, 3447, 3461, 3483, 3540, 3556, 3570
Zero-point energy: 1232 kJ/mol
Entropy at 298.15 K (vibrations below 60 cm^-1 counted as 60): 739.0 J/(mol K)
Rotational constants (GHz): 0.295, 0.102, 0.088

54
CS[C@@H]1C[C@@H](NC(C)=O)[C@@H](N)[C@](N)(C(=O)NCC[C@H]2CCCS2)C1
C 3.3585 0.1749 -0.0108
H -5.2008 3.2640 2.5152
H 0.4935 -0.1733 1.5463
C 3.5917 -0.5702 -1.3160
H -0.0532 -2.3146 -1.4402
H -2.4605 0.4823 0.9035
H -3.8449 0.0864 -1.2064
C -3.5643 2.2419 1.5005
H -5.6086 2.6267 0.9228
N -1.2868 0.9453 -1.4381
H 3.5882 2.3914 2.0297
C -5.4999 1.1166 2.4486
H 3.5751 -5.2195 0.3132
H 3.7350 0.1572 -2.1209
C 2.5881 -4.8304 0.0739
H 0.0634 -1.8641 -2.9805
H 2.5522 -1.9092 -2.6267
H -3.1518 3.0687 0.9233
O 3.2227 -4.0818 -2.1046
H 1.8929 1.5577 0.8071
H 4.4891 -1.1864 -1.2638
H -4.5773 1.6546 -0.9459
N -0.0646 -1.4993 -2.0438
H 1.9889 -5.6567 -0.3013
C -2.5019 1.7350 -1.5013
H -1.2313 0.0512 -1.9156
H -2.2735 2.7091 -1.0744
O -0.3988 2.1035 0.2952
C -0.3403 1.1798 -0.5084
H -0.3476 -1.1629 0.5856
C 1.0831 -0.6478 -1.7072
H 2.1299 -4.4295 0.9757
C 0.8344 0.1749 -0.4263
C -5.0393 2.4296 1.8324
H -5.1866 1.0410 3.4886
C -3.6686 1.0729 -0.7718
C 4.4614 1.7449 1.9914
S 4.8164 1.1994 0.3126
C 2.3930 -1.4540 -1.6485
H 5.3290 2.3086 2.3256
C 2.7330 -3.8032 -1.0225
H -2.9878 2.1753 2.4240
N 2.2703 -2.5616 -0.7203
H 1.1935 0.0769 -2.5181
C 2.0865 1.0034 -0.1097
H 3.2804 -0.5421 0.8098
S -4.6862 -0.1915 1.4749
N 0.5672 -0.7382 0.7061
C -3.4390 0.9271 0.7298
H 1.8947 -2.3554 0.1928
H -6.5767 0.9757 2.3933
H -2.7629 1.8777 -2.5499
H 4.3228 0.8892 2.6499
H 2.2183 1.7491 -0.8984